Calculated enthalpies of homolysis (isolated molecules, 298.15 K, some bonds left out, from a machine-learned potential, ±2 kJ/mol):

COC(=O)C1CC1CCl

bond: radicals formed; enthalpy of homolysis (kJ/mol)
C-H: COC(=O)C1[CH]C1CCl + hydrogen atom ([H]); 459
C-H: COC(=O)[C]1CC1CCl + hydrogen atom ([H]); 454
C-H: COC(=O)C1C[C]1CCl + hydrogen atom ([H]); 449
C-C: CO[C]=O + ClCC1[CH]C1; 439
C-O: methoxy radical (C[O]) + O=[C]C1CC1CCl; 423
C-H: [CH2]OC(=O)C1CC1CCl + hydrogen atom ([H]); 416
C-C: COC(=O)C1[CH]C1 + [CH2]Cl; 411
C-H: COC(=O)C1CC1[CH]Cl + hydrogen atom ([H]); 397
C-O: methyl radical ([CH3]) + [O]C(=O)C1CC1CCl; 370
C-Cl: [CH2]C1CC1C(=O)OC + chlorine atom ([Cl]); 342

COC(=O)C1CC1OC

C-H: COC(=O)C1[CH]C1OC + hydrogen atom ([H]); 465
C-H: COC(=O)[C]1CC1OC + hydrogen atom ([H]); 457
C-C: CO[C]=O + COC1[CH]C1; 441
C-H: CO[C]1CC1C(=O)OC + hydrogen atom ([H]); 439
C-O: methoxy radical (C[O]) + COC1CC1[C]=O; 420
C-H: [CH2]OC(=O)C1CC1OC + hydrogen atom ([H]); 415
C-H: [CH2]OC1CC1C(=O)OC + hydrogen atom ([H]); 407
C-O: COC(=O)C1[CH]C1 + methoxy radical (C[O]); 399
C-O: methyl radical ([CH3]) + COC1CC1C([O])=O; 368

COC(=O)C1CC1S

C-H: COC(=O)C1[CH]C1S + hydrogen atom ([H]); 461
C-H: COC(=O)[C]1CC1S + hydrogen atom ([H]); 452
C-C: CO[C]=O + SC1[CH]C1; 436
C-H: COC(=O)C1C[C]1S + hydrogen atom ([H]); 430
C-O: methoxy radical (C[O]) + O=[C]C1CC1S; 422
C-H: [CH2]OC(=O)C1CC1S + hydrogen atom ([H]); 416
C-O: methyl radical ([CH3]) + [O]C(=O)C1CC1S; 370
S-H: COC(=O)C1CC1[S] + hydrogen atom ([H]); 352
C-S: COC(=O)C1[CH]C1 + sulfanyl radical ([SH]); 351

COC(=O)C1CC1c1ccc(F)cc1

C-F: COC(=O)C1CC1c1cc[c]cc1 + fluorine atom ([F]); 530
C-H: COC(=O)C1CC1c1c[c]c(F)cc1 + hydrogen atom ([H]); 481
C-C: COC(=O)C1[CH]C1 + Fc1cc[c]cc1; 477
C-H: COC(=O)C1CC1c1[c]cc(F)cc1 + hydrogen atom ([H]); 470
C-H: COC(=O)C1[CH]C1c1ccc(F)cc1 + hydrogen atom ([H]); 459
C-H: COC(=O)[C]1CC1c1ccc(F)cc1 + hydrogen atom ([H]); 455
C-C: CO[C]=O + Fc1ccc(C2[CH]C2)cc1; 437
C-O: methoxy radical (C[O]) + O=[C]C1CC1c1ccc(F)cc1; 422
C-H: [CH2]OC(=O)C1CC1c1ccc(F)cc1 + hydrogen atom ([H]); 416
C-H: COC(=O)C1C[C]1c1ccc(F)cc1 + hydrogen atom ([H]); 414
C-O: methyl radical ([CH3]) + [O]C(=O)C1CC1c1ccc(F)cc1; 369

COC1CC1C(C)=O

C-H: COC1[CH]C1C(C)=O + hydrogen atom ([H]); 464
C-H: COC1C[C]1C(C)=O + hydrogen atom ([H]); 447
C-H: CO[C]1CC1C(C)=O + hydrogen atom ([H]); 438
C-H: [CH2]OC1CC1C(C)=O + hydrogen atom ([H]); 406
C-H: [CH2]C(=O)C1CC1OC + hydrogen atom ([H]); 403
C-C: COC1[CH]C1 + acetyl radical (C[C]=O); 401
C-O: methoxy radical (C[O]) + CC(=O)C1[CH]C1; 399
C-C: COC1CC1[C]=O + methyl radical ([CH3]); 356

COC1CC1CN

C-H: COC1[CH]C1CN + hydrogen atom ([H]); 455
C-H: COC1C[C]1CN + hydrogen atom ([H]); 444
C-H: CO[C]1CC1CN + hydrogen atom ([H]); 429
N-H: COC1CC1C[NH] + hydrogen atom ([H]); 418
C-H: [CH2]OC1CC1CN + hydrogen atom ([H]); 405
C-O: methoxy radical (C[O]) + NCC1[CH]C1; 395
C-C: COC1[CH]C1 + [CH2]N; 384
C-H: COC1CC1[CH]N + hydrogen atom ([H]); 382
C-N: [CH2]C1CC1OC + amino radical ([NH2]); 346